**Calculated bond lengths and angles (gas phase, atoms numbered as in the SMILES, hydrogens last)**

C[C@H](CO)n1cccn1:

bond: length (Å)
C1-C2: 1.520
C2-C3: 1.527
C3-O4: 1.407
C2-N5: 1.460
N5:C6: 1.349
C6:C7: 1.380
C7:C8: 1.402
C8:N9: 1.332
N9:N5: 1.346

angle: value (degrees)
C1-C2-C3: 112.7
C1-C2-N5: 110.7
C3-C2-N5: 109.8
C2-C3-O4: 113.3
C2-N5-C6: 128.0
C2-N5-N9: 120.0
C6-N5-N9: 112.0
N5-C6-C7: 107.1
C6-C7-C8: 104.3
C7-C8-N9: 111.5
C8-N9-N5: 105.0

C[C@H](CO)n1nnc(O)c1Cl:

bond: length (Å)
C1-C2: 1.519
C2-C3: 1.526
C3-O4: 1.406
C2-N5: 1.466
N5:N6: 1.333
N6:N7: 1.317
N7:C8: 1.341
C8-O9: 1.341
C8:C10: 1.375
C10-Cl11: 1.693
C10:N5: 1.355

angle: value (degrees)
C1-C2-C3: 113.1
C1-C2-N5: 110.0
C3-C2-N5: 109.8
C2-C3-O4: 113.8
C2-N5-N6: 121.6
C2-N5-C10: 128.1
N6-N5-C10: 110.2
N5-N6-N7: 108.1
N6-N7-C8: 108.5
N7-C8-O9: 123.8
N7-C8-C10: 109.0
O9-C8-C10: 127.2
C8-C10-Cl11: 131.7
C8-C10-N5: 104.3

C[C@H](COC(=O)c1cccnc1)[C@@H]1C[C@@H]2C[C@@H]2C1:

bond: length (Å)
C1-C2: 1.525
C2-C3: 1.516
C3-O4: 1.441
O4-C5: 1.338
C5=O6: 1.207
C5-C7: 1.487
C7:C8: 1.391
C8:C9: 1.385
C9:C10: 1.391
C10:N11: 1.335
N11:C12: 1.334
C2-C13: 1.526
C13-C14: 1.540
C14-C15: 1.520
C15-C16: 1.502
C16-C17: 1.502
C17-C18: 1.520
C12:C7: 1.394
C18-C13: 1.540
C17-C15: 1.512

angle: value (degrees)
C1-C2-C3: 111.1
C1-C2-C13: 111.9
C3-C2-C13: 111.9
C2-C3-O4: 107.8
C3-O4-C5: 115.2
O4-C5-O6: 124.0
O4-C5-C7: 112.2
O6-C5-C7: 123.9
C5-C7-C8: 118.8
C5-C7-C12: 122.5
C8-C7-C12: 118.7
C7-C8-C9: 118.4
C8-C9-C10: 118.5
C9-C10-N11: 123.9

C[C@H](COC(F)(F)F)[C@H]1CO[C@@H]2[C@@H](C1)NC[C@@H](N)C[C@@H]2C(C)(C)C:

bond: length (Å)
C1-C2: 1.527
C2-C3: 1.518
C3-O4: 1.443
O4-C5: 1.335
C5-F6: 1.339
C5-F7: 1.321
C5-F8: 1.340
C2-C9: 1.534
C9-C10: 1.524
C10-O11: 1.428
O11-C12: 1.428
C12-C13: 1.531
C13-C14: 1.527
C13-N15: 1.453
N15-C16: 1.455
C16-C17: 1.528
C17-N18: 1.467
C17-C19: 1.533
C19-C20: 1.535
C20-C21: 1.555
C21-C22: 1.532
C21-C23: 1.530
C21-C24: 1.530
C14-C9: 1.543
C20-C12: 1.527

angle: value (degrees)
C1-C2-C3: 108.4
C1-C2-C9: 110.2
C3-C2-C9: 113.8
C2-C3-O4: 108.3
C3-O4-C5: 115.1
O4-C5-F6: 112.7
O4-C5-F7: 108.5
O4-C5-F8: 112.6
F6-C5-F7: 108.3
F6-C5-F8: 106.4
F7-C5-F8: 108.2
C2-C9-C10: 113.8
C2-C9-C14: 110.9
C10-C9-C14: 108.9

C[C@H](COC(F)(F)F)CC(C)(C)c1nonc1C(N)=O:

bond: length (Å)
C1-C2: 1.526
C2-C3: 1.517
C3-O4: 1.442
O4-C5: 1.333
C5-F6: 1.341
C5-F7: 1.321
C5-F8: 1.340
C2-C9: 1.531
C9-C10: 1.542
C10-C11: 1.529
C10-C12: 1.536
C10-C13: 1.509
C13:N14: 1.305
N14:O15: 1.372
O15:N16: 1.352
N16:C17: 1.305
C17-C18: 1.496
C18-N19: 1.349
C18=O20: 1.216
C17:C13: 1.437

angle: value (degrees)
C1-C2-C3: 110.3
C1-C2-C9: 114.5
C3-C2-C9: 109.3
C2-C3-O4: 107.7
C3-O4-C5: 115.3
O4-C5-F6: 112.7
O4-C5-F7: 108.5
O4-C5-F8: 112.7
F6-C5-F7: 108.2
F6-C5-F8: 106.3
F7-C5-F8: 108.2
C2-C9-C10: 117.9
C9-C10-C11: 110.7
C9-C10-C12: 108.1

C[C@H](COC(F)(F)F)N(C(=O)c1nnsn1)c1nnns1:

bond: length (Å)
C1-C2: 1.521
C2-C3: 1.519
C3-O4: 1.440
O4-C5: 1.337
C5-F6: 1.314
C5-F7: 1.336
C5-F8: 1.349
C2-N9: 1.480
N9-C10: 1.375
C10=O11: 1.214
C10-C12: 1.498
C12:N13: 1.367
N13:N14: 1.293
N14:S15: 1.654
S15:N16: 1.618
N9-C17: 1.386
C17:N18: 1.311
N18:N19: 1.358
N19:N20: 1.276
N20:S21: 1.673
N16:C12: 1.317
S21:C17: 1.709

angle: value (degrees)
C1-C2-C3: 112.4
C1-C2-N9: 113.1
C3-C2-N9: 110.6
C2-C3-O4: 109.9
C3-O4-C5: 115.7
O4-C5-F6: 108.7
O4-C5-F7: 112.6
O4-C5-F8: 112.3
F6-C5-F7: 108.8
F6-C5-F8: 108.2
F7-C5-F8: 106.0
C2-N9-C10: 123.0
C2-N9-C17: 120.2
C10-N9-C17: 116.5